**Electron affinities of radicals (computed, gas phase, 298.15 K, machine-learned potential, ±0.5 kcal/mol)**

radical	anion	electron affinity (kcal/mol)
[CH2]C(=O)Nc1ncon1	[CH2-]C(=O)Nc1ncon1	48.9
CC(=O)[N]c1ncon1	CC(=O)[N-]c1ncon1	73.0